## Calculated bond strengths (gas phase, 298.15 K, machine-learned potential, ±3 kJ/mol)

### CSNC(=O)NN(C)C

{"bond": "C-H", "radicals_formed": "[CH2]SNC(=O)NN(C)C + hydrogen atom, [H]", "bond_dissociation_enthalpy_kj_per_mol": 401}
{"bond": "C-H", "radicals_formed": "[CH2]N(C)NC(=O)NSC + hydrogen atom, [H]", "bond_dissociation_enthalpy_kj_per_mol": 400}
{"bond": "N-H", "radicals_formed": "CS[N]C(=O)NN(C)C + hydrogen atom, [H]", "bond_dissociation_enthalpy_kj_per_mol": 368}
{"bond": "N-H", "radicals_formed": "CSNC(=O)[N]N(C)C + hydrogen atom, [H]", "bond_dissociation_enthalpy_kj_per_mol": 348}
{"bond": "C-N", "radicals_formed": "CSN[C]=O + CN(C)[NH]", "bond_dissociation_enthalpy_kj_per_mol": 318}
{"bond": "C-N", "radicals_formed": "CS[NH] + CN(C)N[C]=O", "bond_dissociation_enthalpy_kj_per_mol": 316}
{"bond": "N-S", "radicals_formed": "C[S] + CN(C)NC([NH])=O", "bond_dissociation_enthalpy_kj_per_mol": 304}
{"bond": "N-N", "radicals_formed": "CSNC([NH])=O + C[N]C", "bond_dissociation_enthalpy_kj_per_mol": 290}
{"bond": "C-N", "radicals_formed": "C[N]NC(=O)NSC + methyl radical, [CH3]", "bond_dissociation_enthalpy_kj_per_mol": 272}
{"bond": "C-S", "radicals_formed": "methyl radical, [CH3] + CN(C)NC(=O)N[S]", "bond_dissociation_enthalpy_kj_per_mol": 265}

### COC(=O)C1CCC(=O)C(C(=O)OC)C1

{"bond": "C-O", "radicals_formed": "COC(=O)C1CCC(=O)C([C]=O)C1 + methoxy radical, C[O]", "bond_dissociation_enthalpy_kj_per_mol": 426}
{"bond": "C-O", "radicals_formed": "methoxy radical, C[O] + COC(=O)C1CC([C]=O)CCC1=O", "bond_dissociation_enthalpy_kj_per_mol": 424}
{"bond": "C-H", "radicals_formed": "[CH2]OC(=O)C1CC(C(=O)OC)CCC1=O + hydrogen atom, [H]", "bond_dissociation_enthalpy_kj_per_mol": 420}
{"bond": "C-H", "radicals_formed": "COC(=O)C1[CH]C(C(=O)OC)C(=O)CC1 + hydrogen atom, [H]", "bond_dissociation_enthalpy_kj_per_mol": 417}
{"bond": "C-H", "radicals_formed": "[CH2]OC(=O)C1CCC(=O)C(C(=O)OC)C1 + hydrogen atom, [H]", "bond_dissociation_enthalpy_kj_per_mol": 417}
{"bond": "C-H", "radicals_formed": "COC(=O)C1[CH]CC(=O)C(C(=O)OC)C1 + hydrogen atom, [H]", "bond_dissociation_enthalpy_kj_per_mol": 415}
{"bond": "C-C", "radicals_formed": "CO[C]=O + COC(=O)C1C[CH]CCC1=O", "bond_dissociation_enthalpy_kj_per_mol": 388}
{"bond": "C-H", "radicals_formed": "COC(=O)[C]1CC(C(=O)OC)CCC1=O + hydrogen atom, [H]", "bond_dissociation_enthalpy_kj_per_mol": 387}
{"bond": "C-H", "radicals_formed": "COC(=O)C1C[CH]C(=O)C(C(=O)OC)C1 + hydrogen atom, [H]", "bond_dissociation_enthalpy_kj_per_mol": 386}
{"bond": "C-H", "radicals_formed": "COC(=O)[C]1CCC(=O)C(C(=O)OC)C1 + hydrogen atom, [H]", "bond_dissociation_enthalpy_kj_per_mol": 385}
{"bond": "C-O", "radicals_formed": "COC(=O)C1CCC(=O)C(C([O])=O)C1 + methyl radical, [CH3]", "bond_dissociation_enthalpy_kj_per_mol": 374}
{"bond": "C-O", "radicals_formed": "methyl radical, [CH3] + COC(=O)C1CC(C([O])=O)CCC1=O", "bond_dissociation_enthalpy_kj_per_mol": 368}
{"bond": "C-C", "radicals_formed": "COC(=O)C1C[CH]C(=O)CC1 + CO[C]=O", "bond_dissociation_enthalpy_kj_per_mol": 351}

### COc1ccc(C2CCC=C2N(C)C)cc1

{"bond": "C-H", "radicals_formed": "COc1ccc(C2CC[C]=C2N(C)C)cc1 + hydrogen atom, [H]", "bond_dissociation_enthalpy_kj_per_mol": 478}
{"bond": "C-H", "radicals_formed": "COc1c[c]c(C2CCC=C2N(C)C)cc1 + hydrogen atom, [H]", "bond_dissociation_enthalpy_kj_per_mol": 470}
{"bond": "C-H", "radicals_formed": "COc1[c]cc(C2CCC=C2N(C)C)cc1 + hydrogen atom, [H]", "bond_dissociation_enthalpy_kj_per_mol": 469}
{"bond": "C-O", "radicals_formed": "methoxy radical, C[O] + CN(C)C1=CCCC1c1cc[c]cc1", "bond_dissociation_enthalpy_kj_per_mol": 425}
{"bond": "C-N", "radicals_formed": "COc1ccc(C2[C]=CCC2)cc1 + C[N]C", "bond_dissociation_enthalpy_kj_per_mol": 418}
{"bond": "C-H", "radicals_formed": "[CH2]Oc1ccc(C2CCC=C2N(C)C)cc1 + hydrogen atom, [H]", "bond_dissociation_enthalpy_kj_per_mol": 407}
{"bond": "C-H", "radicals_formed": "COc1ccc(C2[CH]CC=C2N(C)C)cc1 + hydrogen atom, [H]", "bond_dissociation_enthalpy_kj_per_mol": 406}
{"bond": "C-C", "radicals_formed": "COc1cc[c]cc1 + CN(C)C1=CCC[CH]1", "bond_dissociation_enthalpy_kj_per_mol": 380}
{"bond": "C-H", "radicals_formed": "[CH2]N(C)C1=CCCC1c1ccc(OC)cc1 + hydrogen atom, [H]", "bond_dissociation_enthalpy_kj_per_mol": 379}
{"bond": "C-H", "radicals_formed": "COc1ccc(C2C[CH]C=C2N(C)C)cc1 + hydrogen atom, [H]", "bond_dissociation_enthalpy_kj_per_mol": 351}
{"bond": "C-H", "radicals_formed": "COc1ccc([C]2CCC=C2N(C)C)cc1 + hydrogen atom, [H]", "bond_dissociation_enthalpy_kj_per_mol": 334}
{"bond": "C-N", "radicals_formed": "C[N]C1=CCCC1c1ccc(OC)cc1 + methyl radical, [CH3]", "bond_dissociation_enthalpy_kj_per_mol": 285}
{"bond": "C-O", "radicals_formed": "methyl radical, [CH3] + CN(C)C1=CCCC1c1ccc([O])cc1", "bond_dissociation_enthalpy_kj_per_mol": 264}